**Reaction thermochemistry, calculated (gas phase, 298.15 K, ±0.6 kcal/mol)**

reaction: type; ΔH (kcal/mol); Gibbs energy of reaction (kcal/mol)
- COCNC(=O)CCO + ClCl (chlorine) ⇌ O=C(CCO)NCOCCl + Cl (hydrogen chloride): chlorination of a saturated carbon; -30.6; -30.0
- COCNC(=O)CCO + ClCl (chlorine) ⇌ COCNC(=O)CC(O)Cl + Cl (hydrogen chloride): chlorination of a saturated carbon; -34.5; -33.4
- COCNC(=O)CN(C)C + C (methane) ⇌ CN(C)C (trimethylamine) + COCNC(C)=O: exchange of groups with methane; 5.7; 3.3
- COCNC(=O)CN(C)C + O (water) ⇌ CN(C)CC(=O)O + COCN: hydrolysis of the C(=O)-N bond; 6.9; 5.5
- COCNC(=O)CNC(C)=O + C (methane) ⇌ CNC(C)=O (N-methylacetamide) + COCNC(C)=O: exchange of groups with methane; 5.9; 1.4
- COCNC(=O)CNC(C)=O + ClCl (chlorine) ⇌ COCNC(=O)CNC(=O)CCl + Cl (hydrogen chloride): chlorination of a saturated carbon; -26.1; -24.9